Electron affinities of radicals, calculated (isolated molecules, 298.15 K, from a machine-learned potential, ±3 kJ/mol)

| radical | anion | electron affinity (kJ/mol) |
| --- | --- | --- |
| [CH2]C(=O)Oc1cccc2ccc(C#N)cc12 | [CH2-]C(=O)Oc1cccc2ccc(C#N)cc12 | 251.2 |